## Reaction thermochemistry, calculated (gas phase, 298.15 K, from a machine-learned potential, ±0.7 kcal/mol)

reaction	ΔH (kcal/mol)
CSc1cncs1 + O[N+](=O)[O-] → CSc1cnc([N+](=O)[O-])s1 + O	-23.6
CN=C(CC1CCC1)N(C)C + C → CCC1CCC1 + CN=CN(C)C	2.0
CS(=O)CC(Cl)CCl + C → CC(Cl)CCl + CS(C)=O	1.1
ON=Cc1cccc(CCc2ccc[nH]2)c1 + O[N+](=O)[O-] → O=[N+]([O-])c1ccc(CCc2ccc[nH]2)cc1C=NO + O	-26.2
CS(=O)(=O)N1CC(Cc2ccccc2)CC1=O + ClCl → CS(=O)(=O)N1CC(Cc2ccccc2)C(Cl)C1=O + Cl	-25.8
Oc1cc(-c2cccs2)ccn1 + ClCl → Oc1cc(-c2ccc(Cl)s2)ccn1 + Cl	-25.2
COC1CSC(C(=O)O)N1 + CO → COC(=O)C1NC(OC)CS1 + O	-5.5